Enthalpies of homolysis (calculated, gas phase, 298.15 K, machine-learned potential, ±1.9 kJ/mol)

CC(C(=O)O)S(C)=O:

| bond | radicals formed | enthalpy of homolysis (kJ/mol) |
| --- | --- | --- |
| C-S | C[CH]C(=O)O + C[S]=O | 199.6 |
| C-S | CC([S]=O)C(=O)O + [CH3] | 242.6 |
| C-C | [CH3] + CS(=O)[CH]C(=O)O | 366.6 |
| C-C | C[CH]S(C)=O + O=[C]O | 381.4 |
| C-H | C[C](C(=O)O)S(C)=O + [H] | 390.5 |
| C-H | [CH2]C(C(=O)O)S(C)=O + [H] | 421.1 |
| C-H | [CH2]S(=O)C(C)C(=O)O + [H] | 428.2 |
| C-O | CC([C]=O)S(C)=O + [OH] | 467.6 |
| O-H | CC(C([O])=O)S(C)=O + [H] | 473.8 |

CC(C(=O)O)[N+](=O)[O-]:

| bond | radicals formed | enthalpy of homolysis (kJ/mol) |
| --- | --- | --- |
| C-N | C[CH]C(=O)O + O=[N+][O-] | 207.6 |
| C-C | C[CH][N+](=O)[O-] + O=[C]O | 347.6 |
| C-C | [CH3] + O=C(O)[CH][N+](=O)[O-] | 370.2 |
| C-H | C[C](C(=O)O)[N+](=O)[O-] + [H] | 384.7 |
| C-H | [CH2]C(C(=O)O)[N+](=O)[O-] + [H] | 432.5 |
| C-O | CC([C]=O)[N+](=O)[O-] + [OH] | 455.4 |
| O-H | CC(C([O])=O)[N+](=O)[O-] + [H] | 469.2 |

CC(C)CCC(=O)O:

| bond | radicals formed | enthalpy of homolysis (kJ/mol) |
| --- | --- | --- |
| C-C | [CH2]C(C)C + [CH2]C(=O)O | 359.3 |
| C-C | C[CH]C + [CH2]CC(=O)O | 366.2 |
| C-C | [CH3] + C[CH]CCC(=O)O | 368.5 |
| C-C | [CH2]CC(C)C + O=[C]O | 389.3 |
| C-H | CC(C)C[CH]C(=O)O + [H] | 390.3 |
| C-H | C[C](C)CCC(=O)O + [H] | 406.0 |
| C-H | CC(C)[CH]CC(=O)O + [H] | 416.7 |
| C-H | [CH2]C(C)CCC(=O)O + [H] | 425.3 |
| O-H | CC(C)CCC([O])=O + [H] | 457.5 |
| C-O | CC(C)CC[C]=O + [OH] | 457.7 |

CC(CC#N)C(=O)O:

| bond | radicals formed | enthalpy of homolysis (kJ/mol) |
| --- | --- | --- |
| C-C | C[CH]C(=O)O + [CH2]C#N | 315.3 |
| C-C | [CH3] + N#CC[CH]C(=O)O | 358.4 |
| C-C | C[CH]CC#N + O=[C]O | 383.8 |
| C-H | C[C](CC#N)C(=O)O + [H] | 385.1 |
| C-H | CC([CH]C#N)C(=O)O + [H] | 393.3 |
| C-H | [CH2]C(CC#N)C(=O)O + [H] | 429.8 |
| C-O | CC([C]=O)CC#N + [OH] | 458.9 |
| O-H | CC(CC#N)C([O])=O + [H] | 463.8 |
| C-C | [CH2]C(C)C(=O)O + [C]#N | 507.0 |

CC(CC(=O)O)C(=O)O:

| bond | radicals formed | enthalpy of homolysis (kJ/mol) |
| --- | --- | --- |
| C-C | C[CH]C(=O)O + [CH2]C(=O)O | 331.1 |
| C-C | [CH3] + O=C(O)[CH]CC(=O)O | 353.6 |
| C-C | C[CH]CC(=O)O + O=[C]O | 384.4 |
| C-H | C[C](CC(=O)O)C(=O)O + [H] | 384.5 |
| C-C | [CH2]C(C)C(=O)O + O=[C]O | 393.9 |
| C-H | CC([CH]C(=O)O)C(=O)O + [H] | 400.8 |
| C-H | [CH2]C(CC(=O)O)C(=O)O + [H] | 434.6 |
| C-O | CC([C]=O)CC(=O)O + [OH] | 460.5 |
| C-O | CC(C[C]=O)C(=O)O + [OH] | 461.0 |
| O-H | CC(CC(=O)O)C([O])=O + [H] | 461.3 |
| O-H | CC(CC([O])=O)C(=O)O + [H] | 462.8 |

CC(CCl)C(=O)O:

| bond | radicals formed | enthalpy of homolysis (kJ/mol) |
| --- | --- | --- |
| C-C | C[CH]C(=O)O + [CH2]Cl | 336.2 |
| C-C | [CH3] + O=C(O)[CH]CCl | 352.9 |
| C-Cl | [CH2]C(C)C(=O)O + [Cl] | 354.2 |
| C-C | C[CH]CCl + O=[C]O | 372.6 |
| C-H | C[C](CCl)C(=O)O + [H] | 380.1 |
| C-H | CC([CH]Cl)C(=O)O + [H] | 411.1 |
| C-H | [CH2]C(CCl)C(=O)O + [H] | 429.1 |
| C-O | CC([C]=O)CCl + [OH] | 457.3 |
| O-H | CC(CCl)C([O])=O + [H] | 460.8 |

CC(CN)C(=O)O:

| bond | radicals formed | enthalpy of homolysis (kJ/mol) |
| --- | --- | --- |
| C-C | C[CH]C(=O)O + [CH2]N | 319.6 |
| C-C | [CH3] + NC[CH]C(=O)O | 354.5 |
| C-N | [CH2]C(C)C(=O)O + [NH2] | 367.4 |
| C-H | C[C](CN)C(=O)O + [H] | 386.6 |
| C-H | CC([CH]N)C(=O)O + [H] | 389.4 |
| C-C | C[CH]CN + O=[C]O | 390.6 |
| N-H | CC(C[NH])C(=O)O + [H] | 424.2 |
| C-H | [CH2]C(CN)C(=O)O + [H] | 427.0 |
| C-O | CC([C]=O)CN + [OH] | 460.7 |
| O-H | CC(CN)C([O])=O + [H] | 462.2 |

CC(CP(C)C)C(=O)O:

| bond | radicals formed | enthalpy of homolysis (kJ/mol) |
| --- | --- | --- |
| C-P | [CH2]C(C)C(=O)O + C[P]C | 304.4 |
| C-P | C[P]CC(C)C(=O)O + [CH3] | 309.9 |
| C-C | C[CH]C(=O)O + [CH2]P(C)C | 318.3 |
| C-C | [CH3] + CP(C)C[CH]C(=O)O | 332.8 |
| C-H | C[C](CP(C)C)C(=O)O + [H] | 364.4 |
| C-C | C[CH]CP(C)C + O=[C]O | 372.8 |
| C-H | CC([CH]P(C)C)C(=O)O + [H] | 397.7 |
| C-H | [CH2]P(C)CC(C)C(=O)O + [H] | 410.4 |
| C-H | [CH2]C(CP(C)C)C(=O)O + [H] | 428.2 |
| C-O | CC([C]=O)CP(C)C + [OH] | 456.2 |
| O-H | CC(CP(C)C)C([O])=O + [H] | 457.2 |